Relaxed molecules, calculated positions (bohr). Atoms in the order of the SMILES, hydrogens last

| atom | x (bohr) | y (bohr) | z (bohr) |
| --- | --- | --- | --- |
| O1 | -0.890 | -1.802 | -4.544 |
| B2 | -0.505 | -2.737 | -2.157 |
| O3 | -0.593 | -5.235 | -1.527 |
| C4 | 0.064 | -0.793 | -0.072 |
| C5 | 0.527 | -1.065 | 2.494 |
| C6 | 0.947 | 1.355 | 3.528 |
| C7 | 0.724 | 3.073 | 1.571 |
| S8 | 1.130 | 6.351 | 1.547 |
| N9 | 0.207 | 1.749 | -0.578 |
| H10 | -1.225 | -3.037 | -5.823 |
| H11 | -0.966 | -6.367 | -2.887 |
| H12 | 0.554 | -2.841 | 3.485 |
| H13 | 1.364 | 1.838 | 5.457 |
| H14 | -1.308 | 6.989 | 1.805 |
| H15 | -0.028 | 2.525 | -2.296 |

Bonds of each atom but hydrogen, with their lengths:
O1: B2 2.592, H10 1.809
B2: O1 2.592, O3 2.578, C4 2.907
O3: B2 2.578, H11 1.808
C4: B2 2.907, C5 2.622, N9 2.596
C5: C4 2.622, C6 2.665, H12 2.034
C6: C5 2.665, C7 2.614, H13 2.032
C7: C6 2.614, S8 3.303, N9 2.577
S8: C7 3.303, H14 2.533
N9: C4 2.596, C7 2.577, H15 1.900

Aromatic bonds: C4:C5, C4:N9, C5:C6, C6:C7, C7:N9

SMILES: OB(O)c1ccc(S)[nH]1

---

| atom | x (bohr) | y (bohr) | z (bohr) |
| --- | --- | --- | --- |
| C1 | 1.709 | 4.477 | 1.723 |
| P2 | -1.441 | 4.737 | 0.315 |
| C3 | -3.348 | 3.306 | 2.832 |
| C4 | -1.284 | 1.996 | -1.972 |
| C5 | -3.746 | 2.143 | -3.386 |
| O6 | -5.529 | 0.771 | -2.998 |
| C7 | -0.821 | -0.515 | -0.799 |
| C8 | 1.446 | -1.606 | -0.658 |
| C9 | 1.889 | -4.108 | 0.570 |
| C10 | 3.294 | -5.920 | -1.117 |
| O11 | 4.334 | -5.399 | -3.066 |
| O12 | 3.304 | -8.274 | -0.133 |
| H13 | 1.806 | 5.762 | 3.330 |
| H14 | 2.114 | 2.560 | 2.359 |
| H15 | 3.135 | 5.062 | 0.359 |
| H16 | -5.207 | 2.814 | 2.094 |
| H17 | -3.602 | 4.696 | 4.326 |
| H18 | -2.466 | 1.622 | 3.623 |
| H19 | 0.240 | 2.532 | -3.260 |
| H20 | -3.873 | 3.693 | -4.776 |
| H21 | -2.464 | -1.465 | -0.027 |
| H22 | 3.081 | -0.687 | -1.484 |
| H23 | 0.123 | -4.984 | 1.162 |
| H24 | 3.041 | -3.909 | 2.276 |
| H25 | 4.266 | -9.306 | -1.289 |

Bonds of each atom but hydrogen, with their lengths:
C1: P2 3.460, H13 2.060, H14 2.060, H15 2.058
P2: C1 3.460, C3 3.467, C4 3.573
C3: P2 3.467, H16 2.060, H17 2.056, H18 2.059
C4: P2 3.573, C5 2.843, C7 2.810, H19 2.066
C5: C4 2.843, O6 2.283, H20 2.086
O6: C5 2.283
C7: C4 2.810, C8 2.520, H21 2.049
C8: C7 2.520, C9 2.822, H22 2.049
C9: C8 2.822, C10 2.847, H23 2.058, H24 2.068
C10: C9 2.847, O11 2.270, O12 2.551
O11: C10 2.270
O12: C10 2.551, H25 1.824

Double bonds: C5=O6, C7=C8, C10=O11

C4 [C@H]: H19, C5, C7 anticlockwise seen from P2
C7=C8 E: C4 and C9 on opposite sides

SMILES: CP(C)[C@H](C=O)/C=C/CC(=O)O